## Computed bond lengths and angles (isolated molecules, atoms numbered as in the SMILES, hydrogens last)

### CS(=O)(=O)[C@H]1[C@H](O)C[C@H](C(=O)O)CC[C@@H]1OC(F)(F)F

bond: length (Å)
- C1-S2: 1.765
- S2=O3: 1.436
- S2=O4: 1.440
- S2-C5: 1.800
- C5-C6: 1.543
- C6-O7: 1.413
- C6-C8: 1.523
- C8-C9: 1.523
- C9-C10: 1.510
- C10=O11: 1.202
- C10-O12: 1.351
- C9-C13: 1.532
- C13-C14: 1.524
- C14-C15: 1.524
- C15-O16: 1.450
- O16-C17: 1.335
- C17-F18: 1.317
- C17-F19: 1.338
- C17-F20: 1.346
- C15-C5: 1.536
- C1-H21: 1.086
- C1-H22: 1.086
- C1-H23: 1.088
- C5-H24: 1.091
- C6-H25: 1.097
- O7-H26: 0.964
- C8-H27: 1.089
- C8-H28: 1.090
- C9-H29: 1.094
- O12-H30: 0.965
- C13-H31: 1.089
- C13-H32: 1.091
- C14-H33: 1.090
- C14-H34: 1.091
- C15-H35: 1.089

angle: value (degrees)
- C1-S2-O3: 108.5
- C1-S2-O4: 107.3
- C1-S2-C5: 104.9
- O3-S2-O4: 119.1
- O3-S2-C5: 108.2
- O4-S2-C5: 108.1
- S2-C5-C6: 108.0
- S2-C5-C15: 108.5
- C6-C5-C15: 118.2
- C5-C6-O7: 109.1
- C5-C6-C8: 113.5
- O7-C6-C8: 106.5
- C6-C8-C9: 113.3
- C8-C9-C10: 110.0

### CS(=O)(=O)[C@H]1[C@H](OC(F)(F)F)CC[C@H](C(=O)O)C[C@H]1O

bond: length (Å)
- C1-S2: 1.763
- S2=O3: 1.443
- S2=O4: 1.433
- S2-C5: 1.801
- C5-C6: 1.530
- C6-O7: 1.458
- O7-C8: 1.339
- C8-F9: 1.324
- C8-F10: 1.335
- C8-F11: 1.339
- C6-C12: 1.519
- C12-C13: 1.526
- C13-C14: 1.524
- C14-C15: 1.509
- C15=O16: 1.203
- C15-O17: 1.350
- C14-C18: 1.533
- C18-C19: 1.522
- C19-O20: 1.413
- C19-C5: 1.545
- C1-H21: 1.088
- C1-H22: 1.085
- C1-H23: 1.085
- C5-H24: 1.091
- C6-H25: 1.090
- C12-H26: 1.088
- C12-H27: 1.089
- C13-H28: 1.092
- C13-H29: 1.089
- C14-H30: 1.092
- O17-H31: 0.966
- C18-H32: 1.090
- C18-H33: 1.093
- C19-H34: 1.095
- O20-H35: 0.965

angle: value (degrees)
- C1-S2-O3: 108.0
- C1-S2-O4: 107.7
- C1-S2-C5: 107.8
- O3-S2-O4: 119.3
- O3-S2-C5: 106.1
- O4-S2-C5: 107.4
- S2-C5-C6: 111.3
- S2-C5-C19: 104.4
- C6-C5-C19: 117.0
- C5-C6-O7: 102.3
- C5-C6-C12: 116.3
- O7-C6-C12: 111.5
- C6-O7-C8: 118.9
- O7-C8-F9: 108.0